**Calculated enthalpies of isomers of C6H9NO5 (isolated molecules, 298.15 K, ±0.9 kJ/mol)**

| isomer | relative enthalpy (kJ/mol) |
| --- | --- |
| COCCOC(=O)/C=C\[N+](=O)[O-] | 14.9 |
| COCCOC(=O)/C=C/[N+](=O)[O-] | 0.0 |